A distorted molecule: calculated positions (Å) and forces (eV/Å, ±0.009); atoms in the order of the SMILES, hydrogens last

## C[Si](C)(C)[C@@H]1O[C@@H]1C=O

Energy above the relaxed shape: 0.33 eV

21
positions, forces
C 1.47 1.14 0.06 0.05 0.39 -1.45
Si 0.28 -0.13 0.67 -0.58 -0.68 0.13
C 1.20 -1.49 1.58 1.71 1.76 0.02
C -1.03 0.63 1.74 2.48 2.09 1.13
C -0.65 -1.04 -0.73 0.36 0.78 0.30
O 0.03 -1.29 -1.95 -0.06 0.12 -0.48
C -1.15 -0.47 -2.01 -0.76 -1.40 -0.12
C -0.96 0.94 -2.39 2.67 -0.34 0.57
O -1.82 1.63 -2.80 -1.88 1.24 -0.74
H 1.02 2.06 -0.34 0.07 -0.47 0.30
H 2.07 0.72 -0.77 -0.23 0.06 0.24
H 2.17 1.42 0.81 0.40 0.19 0.70
H 0.58 -2.22 1.96 -1.21 -1.31 0.57
H 1.75 -1.04 2.45 -0.38 -0.34 -0.79
H 1.94 -1.96 0.92 -0.11 0.10 0.13
H -1.68 -0.07 2.16 -1.28 -1.13 0.58
H -0.52 1.18 2.63 -0.71 -0.98 -1.31
H -1.54 1.42 1.23 -0.48 0.13 -0.31
H -1.22 -1.89 -0.39 -0.24 -0.22 0.05
H -2.04 -0.97 -2.48 0.85 0.50 0.41
H 0.10 1.34 -2.30 -0.67 -0.47 0.07